Geometry, computed (gas phase, Å, at the energy minimum)

NCCO[SiH2]C(F)F, C3H9F2NOSi:

17
C3H9F2NOSi
H 2.2905 0.4093 -1.4982
N 0.5780 0.4140 1.4056
H 0.9703 1.8955 0.0008
C 1.6075 0.0090 -0.7504
H 2.4423 1.2699 0.7530
F -3.3348 -0.8886 0.1813
H -1.5132 -1.7571 -1.9720
C -2.2618 -0.0563 -0.0452
H 0.3276 1.1054 2.0990
H -0.4371 -2.1201 0.1742
H 1.0597 -0.3285 1.8970
H -2.0396 0.4495 0.8910
C 1.4481 0.9946 0.3848
Si -0.8724 -1.1152 -0.8136
F -2.6824 0.8963 -0.9384
H 2.0353 -0.9251 -0.3688
O 0.3818 -0.2526 -1.4000

Rotational constants (GHz): 2.653, 0.984, 0.901

NCCO[SiH2]CC(=O)O, C4H11NO3Si:

20
C4H11NO3Si
O 1.3228 -3.0319 1.5279
H -2.6497 -0.4411 0.9853
H 1.4367 -0.6699 -0.3626
N 0.9402 0.6764 -1.5020
H 0.3502 2.7343 -1.5631
O -0.4975 0.9091 1.0851
H -1.1014 2.6904 0.2995
H -0.5507 -1.6902 -0.6737
H -1.0224 -2.8295 0.5993
H 1.8259 0.8150 -1.9729
Si -1.2254 -0.5291 1.3778
H -1.5240 1.2868 -0.6811
C -0.4573 -1.9216 0.3891
C 0.5223 1.9226 -0.8496
C -0.7418 1.7198 -0.0448
C 0.9828 -2.1705 0.7609
H -1.0780 -0.7874 2.8149
O 1.8760 -1.3422 0.2062
H 0.2758 0.4278 -2.2254
H 1.3155 2.2313 -0.1706

Rotational constants (GHz): 1.890, 1.002, 0.733

NCCO[SiH2]CCl, C3H10ClNOSi:

17
C3H10ClNOSi
H 2.1627 -0.4186 0.3463
H -1.8640 0.1964 -2.4186
Si -1.2199 0.0832 -1.0989
N 0.5280 -0.0135 1.5635
Cl -3.2032 -2.0189 -0.5801
H 0.5333 2.1146 -0.0271
H 0.8414 -0.6920 2.2436
H 0.1254 0.7556 2.0834
C -1.4353 -1.6947 -0.5546
H -0.9691 -2.4046 -1.2334
H -1.0827 -1.8672 0.4560
H 2.3770 1.0549 1.2964
O 0.3492 0.5055 -1.3058
C 1.6448 0.4530 0.7458
H -1.8721 0.9837 -0.1286
H 1.9603 1.6869 -0.9761
C 1.1239 1.2755 -0.4119

Rotational constants (GHz): 3.481, 0.834, 0.719

NCCO[SiH2]Cc1ccccc1, C9H15NOSi:

27
C9H15NOSi
H -3.0048 2.2649 -0.0937
H 2.7800 0.5886 1.4209
N 1.3476 1.5759 -0.5495
C -1.6606 -0.1370 -2.0625
H -1.4829 -0.3737 -3.1023
H 0.5210 0.9903 -0.5686
H 2.5094 0.0709 -1.5545
C -0.9750 -1.6790 1.3427
C -1.4723 -0.7460 0.2761
O 1.6759 -1.0057 0.6836
H 1.2623 2.2091 -1.3325
Si 0.6950 -1.1369 1.9829
C -2.1073 0.4516 0.6110
C 2.7445 -0.0764 0.5538
H -2.6135 1.7427 -2.4840
C -2.2945 1.0519 -1.7166
H 3.4055 1.4025 -0.8139
H 3.6808 -0.6332 0.4933
C -2.5158 1.3428 -0.3748
C 2.5400 0.7490 -0.6935
H -1.6701 -1.7140 2.1852
C -1.2505 -1.0246 -1.0741
H -0.7469 -1.9422 -1.3486
H -0.8887 -2.6951 0.9535
H 1.2084 -2.1363 2.9467
H 0.5905 0.1703 2.6662
H -2.2778 0.6897 1.6531

Rotational constants (GHz): 1.103, 0.653, 0.495

NCO[SiH2]C1CCC1, C5H13NOSi:

21
C5H13NOSi
C -1.2510 -1.6209 -0.3052
C -1.4930 -0.0830 -0.3591
Si -0.1747 1.0088 -1.0614
H -1.6642 -2.2215 -1.1123
C -1.9677 -1.6433 1.0607
H -3.0328 -1.8363 0.9383
H 3.6329 -0.2294 0.1352
H -0.1904 -1.8464 -0.1960
H 2.7239 1.1009 -1.5837
H -0.7551 0.0576 1.7064
N 3.5146 0.7633 0.2817
O 1.2113 0.6276 -0.2659
H 2.3603 2.3364 -0.3610
H -2.4510 0.1176 -0.8458
C 2.4611 1.2641 -0.5370
H 3.2998 0.9053 1.2586
H -0.4897 2.4446 -0.8641
H -1.5715 -2.2990 1.8333
H 0.0027 0.7850 -2.5168
C -1.6933 -0.1304 1.1848
H -2.4720 0.4992 1.6092

Rotational constants (GHz): 3.129, 0.859, 0.766

NCO[SiH2]Cl, CH6ClNOSi:

11
CH6ClNOSi
H 0.7761 -0.6040 2.3717
H 2.5340 0.6962 1.2842
Cl 2.1220 -1.9669 0.2854
C -0.8703 -0.1072 -0.3513
O 0.3660 0.4870 0.0907
H -0.6554 -1.0978 -0.7499
N -1.5108 0.6676 -1.3531
H -0.9259 0.7517 -2.1718
Si 1.4125 -0.2250 1.1011
H -1.7166 1.5972 -1.0167
H -1.5316 -0.1987 0.5098

Rotational constants (GHz): 6.735, 1.507, 1.302